**Enthalpies of isomers (computed, gas phase, 298.15 K, machine-learned potential, ±1.3 kJ/mol)**

**C6H7NS**

isomer: enthalpy above the lowest of these (kJ/mol)
c1csc([C@@H]2CN2)c1: 0
C=CCS/C=C\C#N: 10
c1csc(N2CC2)c1: 35
C=CC(C=C)SC#N: 37

**C5H7BrO**

C=C(C)CC(=O)Br: 0
CC(=O)/C(C)=C/Br: 12
C=CCC(=O)CBr: 44
O=C(CBr)C1CC1: 54
CCCC(Br)=C=O: 72
CC#CC[C@@H](O)Br: 115
C/C(Br)=C/[C@@H]1CO1: 134
OCCC#CCBr: 148

**C9H14N5O3PS2**

C[C@@H](c1nc[nH]n1)[P@](C)[C@H](S)S(=O)(=O)Nc1ccon1: 0
C[C@@H](c1nc[nH]n1)[P@@](C)[C@@H](S)S(=O)(=O)Nc1ccon1: 1
C[C@@H](c1nc[nH]n1)[P@@](C)[C@H](S)S(=O)(=O)Nc1ccon1: 9
C[C@@H](c1nc[nH]n1)[P@](C)[C@@H](S)S(=O)(=O)Nc1ccon1: 10

**C11H16F3NO**

FC(F)(F)O/C=C/N1CC[C@@H]2CCCC[C@@H]21: 0
FC(F)(F)O/C=C\N1CC[C@@H]2CCCC[C@@H]21: 0
FC(F)(F)O/C=C/N1CC[C@@H]2CCCC[C@H]21: 3
FC(F)(F)O/C=C\N1CC[C@@H]2CCCC[C@H]21: 3